# Enthalpies of isomers (computed, gas phase, 298.15 K, ±0.012 eV)

## C13H15F3S

| isomer | enthalpy above the lowest of these (eV) |
| --- | --- |
| CS[C@@H]1CC[C@@H](c2ccc(C(F)(F)F)cc2)C1 | 0.026 |
| CS[C@@H]1CC[C@H](c2ccc(C(F)(F)F)cc2)C1 | 0.000 |

## C12H19N3OS2

| isomer | enthalpy above the lowest of these (eV) |
| --- | --- |
| CS[C@@H](C(=O)c1ncns1)[C@@H]1CC[C@H](C)CNC1 | 0.069 |
| CS[C@@H](C(=O)c1ncns1)[C@H]1CC[C@H](C)CNC1 | 0.036 |
| CS[C@@H](C(=O)c1ncns1)[C@H]1CC[C@@H](C)CNC1 | 0.023 |
| CS[C@@H](C(=O)c1ncns1)[C@@H]1CC[C@@H](C)CNC1 | 0.000 |